Bond lengths and angles of OCCCOC(=S)CF (computed, isolated molecules, atoms numbered as in the SMILES, hydrogens last)

bond: length (Å)
- O1-C2: 1.413
- C2-C3: 1.524
- C3-C4: 1.510
- C4-O5: 1.444
- O5-C6: 1.320
- C6=S7: 1.625
- C6-C8: 1.510
- C8-F9: 1.378
- O1-H10: 0.961
- C2-H11: 1.088
- C2-H12: 1.096
- C3-H13: 1.090
- C3-H14: 1.092
- C4-H15: 1.091
- C4-H16: 1.089
- C8-H17: 1.086
- C8-H18: 1.090

angle: value (degrees)
- O1-C2-C3: 113.5
- C2-C3-C4: 113.8
- C3-C4-O5: 107.3
- C4-O5-C6: 118.6
- O5-C6-S7: 127.3
- O5-C6-C8: 110.9
- S7-C6-C8: 121.8
- C6-C8-F9: 111.5